A distorted molecule: calculated positions (Å), relaxed positions (Å), forces (kcal/mol/Å, ±0.2) and work on the way back, half of force times distance (kcal/mol); atoms in the order of the SMILES, hydrogens last

**CC#CC[C@H](C)OC(=O)C[S@](C)=O**

Positions:
C1 -3.152 -0.322 -1.543
C2 -1.874 -0.976 -1.274
C3 -0.935 -1.571 -1.054
C4 0.443 -2.203 -0.701
C5 1.535 -1.263 -0.366
C6 2.720 -1.879 -0.065
O7 1.047 -0.435 0.751
C8 1.428 0.843 0.705
O9 2.181 1.404 -0.056
C10 0.744 1.523 1.972
S11 -1.047 1.563 1.724
C12 -1.079 2.388 0.045
O13 -1.518 2.717 2.553
H14 -3.956 -1.093 -1.982
H15 -3.671 0.165 -0.693
H16 -2.960 0.323 -2.319
H17 0.240 -2.783 0.292
H18 0.688 -2.957 -1.403
H19 1.481 -0.572 -1.200
H20 3.536 -1.060 0.220
H21 2.667 -2.521 0.904
H22 2.963 -2.371 -0.876
H23 0.865 1.099 2.893
H24 1.179 2.528 1.972
H25 -0.373 3.289 0.058
H26 -2.114 2.476 -0.178
H27 -0.658 1.610 -0.739

Relaxed positions:
C1 -3.201 -0.337 -1.503
C2 -1.936 -1.014 -1.233
C3 -0.900 -1.582 -0.992
C4 0.367 -2.230 -0.659
C5 1.471 -1.224 -0.375
C6 2.787 -1.877 -0.020
O7 1.007 -0.439 0.746
C8 1.393 0.844 0.777
O9 2.143 1.355 -0.016
C10 0.716 1.567 1.901
S11 -1.101 1.633 1.696
C12 -1.083 2.355 0.050
O13 -1.547 2.697 2.622
H14 -3.957 -1.051 -1.824
H15 -3.567 0.161 -0.606
H16 -3.086 0.409 -2.287
H17 0.237 -2.871 0.215
H18 0.691 -2.867 -1.483
H19 1.594 -0.550 -1.222
H20 3.538 -1.119 0.191
H21 2.669 -2.517 0.854
H22 3.138 -2.486 -0.853
H23 0.873 1.058 2.850
H24 1.057 2.598 1.957
H25 -0.467 3.251 0.057
H26 -2.117 2.610 -0.171
H27 -0.718 1.622 -0.669

Forces:
C1 -51.3 -66.2 10.7
C2 -188.8 97.6 -26.8
C3 237.6 -118.2 49.7
C4 -97.4 -22.9 67.3
C5 -123.7 83.0 -26.2
C6 108.3 39.4 162.1
O7 8.5 -10.5 -22.0
C8 -3.7 12.2 61.4
O9 -18.9 -15.9 6.0
C10 17.7 35.7 -98.6
S11 -7.7 53.8 -19.4
C12 72.7 -53.8 -20.5
O13 -1.4 -18.7 8.8
H14 42.9 33.3 23.1
H15 17.4 -5.2 -9.3
H16 -1.0 45.4 -38.3
H17 5.1 15.4 -36.9
H18 11.8 -10.0 -20.2
H19 27.3 5.9 -6.7
H20 -33.8 -40.8 -21.2
H21 -2.7 17.1 -44.2
H22 47.8 -68.4 -85.7
H23 15.3 -37.3 48.9
H24 -14.3 1.8 3.9
H25 -35.2 -25.2 2.4
H26 -16.2 18.0 -0.6
H27 -16.4 34.6 32.3

Work:
C1 2.0
C2 3.4
C3 6.3
C4 5.4
C5 5.7
C6 7.3
O7 -0.1
C8 2.3
O9 0.9
C10 4.0
S11 2.4
C12 0.7
O13 0.5
H14 2.5
H15 0.5
H16 1.4
H17 0.7
H18 0.4
H19 1.7
H20 1.5
H21 1.1
H22 7.1
H23 -0.2
H24 0.9
H25 2.1
H26 1.2
H27 1.8

Sum of the work: 63.7 kcal/mol. Energy above the relaxed shape: 63.3 kcal/mol